**Reaction enthalpies from bond strengths, computed (isolated molecules, 298.15 K, bond dissociation enthalpies in kcal/mol, ±0.6 kcal/mol)**

CC(=O)Oc1cc([N+](=O)[O-])no1 + chloromethane, CCl -> nitromethane, C[N+](=O)[O-] + CC(=O)Oc1cc(Cl)no1; broken N-C in CC(=O)Oc1cc([N+](=O)[O-])no1 68.2, C-Cl in chloromethane, CCl 83.6; formed N-C in nitromethane, C[N+](=O)[O-] 60.5, C-Cl in CC(=O)Oc1cc(Cl)no1 97.7; ΔH 151.8 - 158.2 = -6.4 kcal/mol

CC(=O)c1cc(-c2ccccc2)no1 + ammonia, N -> methylamine, CN + O=Cc1cc(-c2ccccc2)no1; broken C-C in CC(=O)c1cc(-c2ccccc2)no1 88.8, N-H in ammonia, N 107.2; formed C-N in methylamine, CN 84.2, C-H in O=Cc1cc(-c2ccccc2)no1 92.4; ΔH 196.0 - 176.6 = 19.4 kcal/mol

CC(=O)c1cc(-c2ccccc2)on1 + hydrogen, [H][H] -> benzene, c1ccccc1 + CC(=O)c1ccon1; broken C-C in CC(=O)c1cc(-c2ccccc2)on1 127.3, H-H in hydrogen, [H][H] 104.1; formed C-H in benzene, c1ccccc1 112.6, C-H in CC(=O)c1ccon1 119.4; ΔH 231.4 - 232.0 = -0.6 kcal/mol

CC(=O)c1cc(C(=O)O)no1 + water, O -> acetic acid, CC(=O)O + O=C(O)c1ccon1; broken C-C in CC(=O)c1cc(C(=O)O)no1 103.4, O-H in water, O 118.6; formed C-O in acetic acid, CC(=O)O 109.3, C-H in O=C(O)c1ccon1 119.9; ΔH 222.0 - 229.2 = -7.2 kcal/mol